Enthalpies of homolysis (computed, isolated molecules, 298.15 K, ±1.8 kJ/mol)

O=CCC=CCCl:

bond: radicals formed | enthalpy of homolysis (kJ/mol)
C-C: [CH]=O + [CH2]C=CCCl | 285.1
C-C: [CH2]C=O + [CH]=CCCl | 394.7
C-C: [CH]=CCC=O + [CH2]Cl | 416.8
C-Cl: [CH2]C=CCC=O + [Cl] | 291.7
C-H: O=[C]CC=CCCl + [H] | 373.6
C-H: O=C[CH]C=CCCl + [H] | 340.2
C-H: O=CC[C]=CCCl + [H] | 458.8
C-H: O=CCC=[C]CCl + [H] | 457.5
C-H: O=CCC=C[CH]Cl + [H] | 353.4

O=CCC=CCl:

C-C: [CH]=O + [CH2]C=CCl | 283.0
C-C: [CH2]C=O + [CH]=CCl | 398.9
C-Cl: [CH]=CCC=O + [Cl] | 401.7
C-H: O=[C]CC=CCl + [H] | 376.1
C-H: O=C[CH]C=CCl + [H] | 333.6
C-H: O=CC[C]=CCl + [H] | 461.3
C-H: O=CCC=[C]Cl + [H] | 459.9